## Computed conformers (isolated molecules, atoms numbered as in the SMILES, hydrogens last, machine-learned potential, ±0.1 kcal/mol)

### CCOc1cc2cc(S)ncc2nn1

conformer: shape | relative energy (kcal/mol)
- 1: C1-C2-O3-C4 -179°; C2-O3-C4-C5 -180°; C7-C8-S9-H22 180° | 0.00
- 2: C1-C2-O3-C4 -81°; C2-O3-C4-C5 -179°; C7-C8-S9-H22 179° | 0.34

### NNc1cc2ccnnc2c(C(F)(F)F)c1[N+](=O)[O-]

- 1: H20-N1-N2-C3 98°; N1-N2-C3-C4 10°; C10-C11-C12-F13 -53°; C11-C16-N17-O18 72°; hydrogen bond N2-H···O19 2.16 Å | 0.00
- 2: H20-N1-N2-C3 -43°; N1-N2-C3-C4 -11°; C10-C11-C12-F13 54°; C11-C16-N17-O18 -73°; hydrogen bond N2-H···O19 2.18 Å | 0.75

### CS(=O)(=O)C/C=N/CO

- 1: C1-S2-C5-C6 67°; S2-C5-C6-N7 -108°; C6-N7-C8-O9 -126°; N7-C8-O9-H18 -57° | 0.00
- 2: C1-S2-C5-C6 -69°; S2-C5-C6-N7 105°; C6-N7-C8-O9 -128°; N7-C8-O9-H18 -52° | 0.29
- 3: C1-S2-C5-C6 178°; S2-C5-C6-N7 125°; C6-N7-C8-O9 -128°; N7-C8-O9-H18 -51° | 2.12
- 4: C1-S2-C5-C6 67°; S2-C5-C6-N7 -103°; C6-N7-C8-O9 -119°; N7-C8-O9-H18 -168° | 2.53

18
CS(=O)(=O)C/C=N/CO conformer 1, 0.00 kcal/mol
C 0.47 2.10 -0.48
S 0.29 1.03 -1.87
O -1.11 0.95 -2.19
O 1.24 1.41 -2.87
C 0.78 -0.56 -1.24
C -0.19 -1.06 -0.22
N 0.14 -1.08 1.01
C -0.87 -1.54 1.95
O -1.06 -0.59 2.95
H -0.14 1.74 0.34
H 0.12 3.08 -0.82
H 1.52 2.15 -0.21
H 1.78 -0.48 -0.83
H 0.79 -1.19 -2.13
H -1.18 -1.35 -0.57
H -0.53 -2.49 2.36
H -1.85 -1.68 1.47
H -0.21 -0.43 3.37

18
CS(=O)(=O)C/C=N/CO conformer 2, 0.29 kcal/mol
C -0.01 1.50 1.77
S -1.27 0.27 1.77
O -2.37 0.74 0.99
O -1.47 -0.17 3.12
C -0.53 -1.09 0.88
C -0.34 -0.75 -0.57
N 0.81 -0.48 -1.02
C 0.90 -0.13 -2.42
O 1.87 -0.93 -3.05
H -0.44 2.36 2.28
H 0.25 1.75 0.75
H 0.86 1.12 2.31
H -1.24 -1.91 1.02
H 0.42 -1.33 1.35
H -1.24 -0.73 -1.19
H -0.03 -0.31 -2.96
H 1.16 0.93 -2.48
H 2.68 -0.85 -2.54

18
CS(=O)(=O)C/C=N/CO conformer 3, 2.12 kcal/mol
C 1.96 -1.78 -1.94
S 0.45 -0.94 -1.57
O 0.21 0.04 -2.59
O -0.55 -1.92 -1.27
C 0.83 -0.05 -0.06
C -0.36 0.75 0.36
N -0.85 0.61 1.52
C -2.01 1.41 1.84
O -1.80 2.09 3.05
H 2.75 -1.05 -2.10
H 1.76 -2.33 -2.86
H 2.19 -2.46 -1.13
H 1.68 0.60 -0.30
H 1.09 -0.77 0.71
H -0.77 1.44 -0.38
H -2.86 0.73 1.91
H -2.22 2.18 1.09
H -1.51 1.44 3.70

18
CS(=O)(=O)C/C=N/CO conformer 4, 2.53 kcal/mol
C 1.76 -0.53 -1.22
S 2.12 0.21 0.35
O 3.30 1.01 0.21
O 2.05 -0.81 1.35
C 0.74 1.32 0.62
C -0.52 0.54 0.81
N -1.36 0.46 -0.13
C -2.52 -0.35 0.11
O -2.49 -1.37 -0.86
H 1.80 0.24 -1.99
H 0.78 -1.00 -1.18
H 2.54 -1.27 -1.37
H 0.67 1.99 -0.23
H 1.04 1.87 1.51
H -0.64 0.02 1.76
H -2.51 -0.78 1.12
H -3.41 0.28 -0.01
H -3.34 -1.82 -0.86